## Reaction energies, computed (gas phase, 298.15 K, ±0.03 eV)

reaction,type,ΔH (eV),Gibbs energy of reaction (eV)
O=[N+]([O-])c1ncncc1CO + O ⇌ OCc1cncnc1 + O[N+](=O)[O-],reverse of the nitration of the aromatic ring with nitric acid,1.188,1.098
CO + Cc1cncnc1 ⇌ OCc1cncnc1 + C,reverse of the exchange of groups with methane,-0.158,-0.057
OCc1ncc(-c2ccccc2Cl)cn1 + Cl ⇌ OCc1ncc(-c2ccccc2)cn1 + ClCl,reverse of the chlorination of the aromatic ring,1.201,1.173
O=[N+]([O-])c1nc(CO)ncc1-c1ccccc1 + O ⇌ OCc1ncc(-c2ccccc2)cn1 + O[N+](=O)[O-],reverse of the nitration of the aromatic ring with nitric acid,1.044,0.996
O=Cc1ncc(Br)cn1 + [H][H] ⇌ OCc1ncc(Br)cn1,reverse of the loss of hydrogen from the alcohol,-0.979,-0.603
OCc1ncc(Cl)cn1 + Br ⇌ OCc1ncc(Br)cn1 + Cl,reverse of the exchange of bromine for chlorine,-0.055,-0.055